Vibrations (calculated, isolated molecules, harmonic)

C=C(C)[C@]1(N(C)C)CC[C@](OC)(S(N)(=O)=O)O1, C10H20N2O4S:

Vibrational wavenumbers, cm⁻¹: 43, 60, 86, 90, 107, 115, 146, 172, 180, 184, 200, 218, 229, 236, 264, 272, 282, 312, 321, 343, 349, 385, 405, 423, 427, 476, 494, 518, 533, 561, 566, 593, 636, 649, 712, 754, 770, 837, 875, 900, 931, 948, 955, 987, 1011, 1032, 1044, 1048, 1072, 1076, 1086, 1107, 1120, 1133, 1153, 1186, 1190, 1196, 1215, 1237, 1254, 1262, 1276, 1319, 1324, 1347, 1367, 1397, 1413, 1443, 1443, 1473, 1480, 1483, 1489, 1492, 1500, 1503, 1508, 1514, 1514, 1517, 1531, 1580, 1699, 2990, 2993, 3038, 3056, 3090, 3092, 3095, 3096, 3102, 3132, 3134, 3139, 3141, 3142, 3143, 3152, 3159, 3238, 3523, 3643
Zero-point energy: 817.5 kJ/mol
Entropy at 298.15 K (vibrations below 60 cm^-1 counted as 60): 573.5 J/(mol K)
Rotational constants (GHz): 0.687, 0.382, 0.322

C=C(C)[C@]1(N(C)C)CC[C@@](OC)(S(N)(=O)=O)O1, C10H20N2O4S:

Vibrational wavenumbers, cm⁻¹: 54, 58, 67, 94, 110, 135, 150, 162, 180, 194, 202, 218, 238, 244, 260, 273, 280, 285, 326, 338, 368, 383, 405, 414, 432, 461, 499, 518, 532, 553, 565, 581, 624, 640, 733, 744, 773, 835, 868, 909, 926, 932, 955, 980, 1006, 1035, 1048, 1050, 1073, 1076, 1087, 1096, 1116, 1134, 1151, 1181, 1189, 1196, 1218, 1228, 1243, 1263, 1273, 1320, 1331, 1353, 1367, 1402, 1412, 1440, 1444, 1474, 1476, 1483, 1489, 1492, 1500, 1501, 1505, 1516, 1517, 1522, 1535, 1583, 1708, 2986, 3016, 3038, 3048, 3084, 3089, 3099, 3102, 3106, 3130, 3130, 3132, 3140, 3142, 3158, 3160, 3168, 3267, 3537, 3656
Zero-point energy: 817.7 kJ/mol
Entropy at 298.15 K (vibrations below 60 cm^-1 counted as 60): 574.0 J/(mol K)
Rotational constants (GHz): 0.718, 0.363, 0.311

CO[C@@H]1CC[C@@H](C2CC2)CC1, C10H18O:

Vibrational wavenumbers, cm⁻¹: 55, 73, 87, 148, 172, 205, 230, 273, 284, 351, 422, 428, 456, 483, 500, 561, 775, 798, 809, 830, 872, 896, 912, 936, 956, 992, 1002, 1032, 1049, 1049, 1072, 1073, 1121, 1126, 1137, 1152, 1182, 1184, 1202, 1207, 1224, 1232, 1243, 1274, 1285, 1310, 1326, 1339, 1350, 1380, 1388, 1396, 1413, 1438, 1473, 1480, 1486, 1492, 1498, 1502, 1508, 1519, 1520, 2949, 2986, 2997, 3009, 3014, 3029, 3034, 3056, 3072, 3075, 3085, 3092, 3134, 3138, 3138, 3144, 3224, 3237
Zero-point energy: 697.3 kJ/mol
Entropy at 298.15 K (vibrations below 60 cm^-1 counted as 60): 436.7 J/(mol K)
Rotational constants (GHz): 3.208, 0.508, 0.462

CC(C)S[C@](/C=N/c1ncns1)([C@H](Br)Oc1nnno1)N(C)C, C11H16BrN7O2S2:

Vibrational wavenumbers, cm⁻¹: 18, 22, 30, 38, 48, 61, 65, 78, 92, 112, 124, 135, 142, 166, 184, 191, 233, 243, 250, 256, 260, 276, 289, 303, 330, 340, 353, 375, 385, 400, 437, 452, 487, 516, 554, 585, 641, 653, 668, 671, 681, 705, 761, 785, 789, 790, 874, 884, 895, 910, 930, 939, 961, 969, 992, 1007, 1019, 1048, 1074, 1075, 1099, 1125, 1145, 1147, 1174, 1192, 1194, 1212, 1228, 1242, 1283, 1296, 1300, 1310, 1342, 1372, 1399, 1403, 1410, 1426, 1428, 1448, 1453, 1478, 1490, 1494, 1498, 1506, 1506, 1511, 1515, 1516, 1528, 1610, 1649, 2972, 2974, 3030, 3036, 3072, 3093, 3104, 3105, 3111, 3112, 3125, 3130, 3155, 3168, 3173, 3230
Zero-point energy: 760.0 kJ/mol
Entropy at 298.15 K (vibrations below 60 cm^-1 counted as 60): 695.1 J/(mol K)
Rotational constants (GHz): 0.236, 0.160, 0.127

CC(C)S[C@](/C=N\c1ncns1)([C@H](Br)Oc1nnno1)N(C)C, C11H16BrN7O2S2:

Vibrational wavenumbers, cm⁻¹: 26, 32, 44, 54, 56, 60, 71, 86, 87, 107, 120, 144, 159, 175, 198, 220, 224, 233, 237, 254, 278, 288, 306, 314, 325, 348, 360, 374, 414, 440, 446, 485, 501, 529, 561, 573, 640, 653, 671, 672, 674, 700, 744, 761, 766, 777, 811, 874, 881, 910, 922, 935, 966, 970, 990, 996, 1019, 1044, 1059, 1076, 1083, 1120, 1140, 1143, 1164, 1176, 1190, 1191, 1214, 1254, 1286, 1295, 1305, 1327, 1336, 1358, 1393, 1409, 1427, 1430, 1441, 1447, 1456, 1479, 1485, 1489, 1493, 1503, 1507, 1509, 1512, 1523, 1524, 1605, 1738, 2997, 3000, 3034, 3038, 3078, 3105, 3106, 3107, 3115, 3118, 3126, 3135, 3137, 3150, 3162, 3225
Zero-point energy: 761.0 kJ/mol
Entropy at 298.15 K (vibrations below 60 cm^-1 counted as 60): 689.4 J/(mol K)
Rotational constants (GHz): 0.207, 0.192, 0.124

CC(=O)Nc1coc(N(C)C)n1, C7H11N3O2:

Vibrational wavenumbers, cm⁻¹: 42, 60, 65, 109, 119, 141, 171, 196, 221, 285, 307, 376, 385, 397, 485, 536, 570, 629, 652, 662, 706, 760, 801, 934, 974, 1004, 1028, 1051, 1059, 1090, 1102, 1134, 1181, 1212, 1250, 1272, 1294, 1346, 1408, 1441, 1452, 1474, 1480, 1496, 1497, 1506, 1510, 1524, 1565, 1658, 1690, 1752, 3003, 3008, 3058, 3106, 3108, 3139, 3156, 3165, 3166, 3351, 3658
Zero-point energy: 490.3 kJ/mol
Entropy at 298.15 K (vibrations below 60 cm^-1 counted as 60): 467.6 J/(mol K)
Rotational constants (GHz): 2.976, 0.440, 0.388